Effects of one substituent (computed, isolated molecules, 298.15 K, ±0.5 kcal/mol):

**Bond dissociation enthalpy**

substituent             molecule                  product                            bond dissociation enthalpy (kcal/mol)
dimethoxyphosphoryloxy  COP(=O)(OC)OCCCCC(F)(F)F  COP(=O)(OC)OCCC[CH]C(F)(F)F + [H]  101.1
trifluoromethyl         FC(F)(F)CCCCC(F)(F)F      FC(F)(F)[CH]CCCC(F)(F)F + [H]      102.2
methoxycarbonyl         COC(=O)CCCCC(F)(F)F       COC(=O)CCC[CH]C(F)(F)F + [H]       102.2
acetyl                  CC(=O)CCCCC(F)(F)F        CC(=O)CCC[CH]C(F)(F)F + [H]        102.2
fluoro                  FCCCCC(F)(F)F             FCCC[CH]C(F)(F)F + [H]             101.9
vinyl                   C=CCCCCC(F)(F)F           C=CCCC[CH]C(F)(F)F + [H]           102.0
hydroperoxy             OOCCCCC(F)(F)F            OOCCC[CH]C(F)(F)F + [H]            101.2
dimethoxyphosphoryl     COP(=O)(CCCCC(F)(F)F)OC   COP(=O)(CCC[CH]C(F)(F)F)OC + [H]   102.2
mercapto                FC(F)(F)CCCCS             FC(F)(F)[CH]CCCS + [H]             102.0
aminomethyl             NCCCCCC(F)(F)F            NCCCC[CH]C(F)(F)F + [H]            102.0
carbamoyl               NC(=O)CCCCC(F)(F)F        NC(=O)CCC[CH]C(F)(F)F + [H]        102.1
phosphonooxy            O=P(O)(O)OCCCCC(F)(F)F    O=P(O)(O)OCCC[CH]C(F)(F)F + [H]    102.1

substituent    molecule           product                      bond dissociation enthalpy (kcal/mol)
H              BCCO               [BH2] + [CH2]CO              103.4
chloromethyl   OCCBCCl            [CH2]CO + [BH]CCl            103.9
acetoxy        CC(=O)OBCCO        [BH]OC(C)=O + [CH2]CO        105.5
cyclobutyl     OCCBC1CCC1         [CH2]CO + [BH]C1CCC1         102.3
benzyl         OCCBCc1ccccc1      [CH2]CO + [BH]Cc1ccccc1      103.7
4-cyanophenyl  N#Cc1ccc(BCCO)cc1  [BH]c1ccc(C#N)cc1 + [CH2]CO  104.1

**Cleavage of the disulfide with hydrogen with [H][H]**

substituent                molecule                 product                     reaction enthalpy (kcal/mol)
carboxy                    CCSSCC(=O)O              CCS + O=C(O)CS              -3.9
H                          CCSSC                    CCS + CS                    -4.3
silyl                      CCSSC[SiH3]              CCS + [SiH3]CS              -4.1
4-(trifluoromethyl)phenyl  CCSSCc1ccc(C(F)(F)F)cc1  CCS + FC(F)(F)c1ccc(CS)cc1  -1.8
formyl                     CCSSCC=O                 CCS + O=CCS                 -4.7
propynyl                   CC#CCSSCC                CC#CCS + CCS                -3.2